## Tautomers, calculated (isolated molecules, 298.15 K, ±0.3 to 1 kcal/mol)

tautomer A	tautomer B	ΔH (A to B) (kcal/mol)	ΔG (A to B) (kcal/mol)
NS(=O)(=O)C1CCCCCC1NC(=O)c1ccc2cn[nH]c2c1	NS(=O)(=O)C1CCCCCC1N=C(O)c1ccc2c[nH]nc2c1	17.6	17.7
NS(=O)(=O)C1CCCCCC1NC(=O)c1ccc2cn[nH]c2c1	NS(=O)(=O)C1CCCCCC1NC(=O)C1C=CC2=CN=NC2=C1	43.9	43.1
NS(=O)(=O)C1CCCCCC1NC(=O)c1ccc2cn[nH]c2c1	NS(=O)(=O)C1CCCCCC1N=C(O)C1C=CC2=CN=NC2=C1	58.0	57.8
NS(=O)(=O)C1CCCCCC1NC(=O)c1ccc2cn[nH]c2c1	NS(=O)(=O)C1CCCCCC1NC(O)=c1ccc2c(c1)N=NC=2	45.1	45.0
C#CNC(=S)Nc1ccc(C#N)cc1	C#CNC(S)=Nc1ccc(C#N)cc1	7.7	7.1
C#CNC(=S)Nc1ccc(C#N)cc1	C#CN=C(S)Nc1ccc(C#N)cc1	3.6	3.4
CC(=O)c1ccncc1C=O	C=C(O)c1ccncc1C=O	8.5	9.5
COOCC(=O)C[N+](=O)[O-]	COOCC(O)=C=[N+]([O-])O	48.5	47.3
COOCC(=O)C[N+](=O)[O-]	COOC=C(O)C[N+](=O)[O-]	6.9	7.2
COOCC(=O)C[N+](=O)[O-]	COOCC(O)=C[N+](=O)[O-]	0.4	1.0
COOCC(=O)C[N+](=O)[O-]	COOC=C(O)C=[N+]([O-])O	15.0	14.9
Nc1ccc(-c2cc(=O)[nH]c(=O)[nH]2)cc1	Nc1ccc(-c2cc(=O)nc(O)[nH]2)cc1	17.7	17.7
Nc1ccc(-c2cc(=O)[nH]c(=O)[nH]2)cc1	N=C1C=CC(=C2C=C(O)NC(=O)N2)C=C1	37.7	37.4
Nc1ccc(-c2cc(=O)[nH]c(=O)[nH]2)cc1	Nc1ccc(C2=NC(=O)N=C(O)C2)cc1	28.0	27.7
Nc1ccc(-c2cc(=O)[nH]c(=O)[nH]2)cc1	N=C1C=CC(=C2CC(=O)NC(=O)N2)C=C1	27.5	26.9
COC(=O)c1ccc(-c2ccccc2)[nH]1	COC(=O)C1C=CC(c2ccccc2)=N1	21.5	21.5
COC(=O)c1ccc(-c2ccccc2)[nH]1	COC(O)=C1C=CC(c2ccccc2)=N1	25.1	25.3
Cc1noc(S)n1	C=C1N=C(S)ON1	30.3	30.4
Cc1noc(S)n1	Cc1nc(=S)o[nH]1	14.7	14.5
Cc1noc(S)n1	C=C1NOC(=S)N1	24.4	24.6
CC(C)C=NOC(=O)CC(N)=O	CC(C)C=NOC(=O)CC(=N)O	13.3	13.5
CC(C)C=NOC(=O)CC(N)=O	CC(C)C=NOC(O)=CC(=N)O	27.3	28.3
CC(C)C=NOC(=O)CC(N)=O	CC(C)C=NOC(=O)C=C(N)O	6.7	7.6
CC(C)C=NOC(=O)CC(N)=O	CC(C)C=NOC(O)=CC(N)=O	10.0	10.7